Calculated bond lengths and angles (isolated molecules, atoms numbered as in the SMILES, hydrogens last)

**CC(C)[C@H]1CCC[C@H]1C#N**

| bond | length (Å) |
| --- | --- |
| C1-C2 | 1.525 |
| C2-C3 | 1.525 |
| C2-C4 | 1.525 |
| C4-C5 | 1.540 |
| C5-C6 | 1.546 |
| C6-C7 | 1.535 |
| C7-C8 | 1.534 |
| C8-C9 | 1.467 |
| C9#N10 | 1.157 |
| C8-C4 | 1.543 |
| C1-H11 | 1.089 |
| C1-H12 | 1.090 |
| C1-H13 | 1.092 |
| C2-H14 | 1.095 |
| C3-H15 | 1.090 |
| C3-H16 | 1.092 |
| C3-H17 | 1.090 |
| C4-H18 | 1.096 |
| C5-H19 | 1.088 |
| C5-H20 | 1.091 |
| C6-H21 | 1.089 |
| C6-H22 | 1.088 |
| C7-H23 | 1.091 |
| C7-H24 | 1.088 |
| C8-H25 | 1.089 |

| angle | value (degrees) |
| --- | --- |
| C1-C2-C3 | 110.3 |
| C1-C2-C4 | 110.4 |
| C3-C2-C4 | 111.5 |
| C2-C4-C5 | 114.7 |
| C2-C4-C8 | 116.0 |
| C5-C4-C8 | 103.4 |
| C4-C5-C6 | 106.5 |
| C5-C6-C7 | 105.6 |
| C6-C7-C8 | 103.9 |
| C7-C8-C9 | 110.6 |
| C7-C8-C4 | 102.3 |
| C9-C8-C4 | 110.9 |
| C8-C9-N10 | 178.5 |

**CC(C)[C@H]1CCC[C@@H]1C#N**

| bond | length (Å) |
| --- | --- |
| C1-C2 | 1.525 |
| C2-C3 | 1.524 |
| C2-C4 | 1.526 |
| C4-C5 | 1.532 |
| C5-C6 | 1.524 |
| C6-C7 | 1.527 |
| C7-C8 | 1.552 |
| C8-C9 | 1.461 |
| C9#N10 | 1.157 |
| C8-C4 | 1.560 |
| C1-H11 | 1.090 |
| C1-H12 | 1.090 |
| C1-H13 | 1.091 |
| C2-H14 | 1.097 |
| C3-H15 | 1.089 |
| C3-H16 | 1.092 |
| C3-H17 | 1.090 |
| C4-H18 | 1.095 |
| C5-H19 | 1.088 |
| C5-H20 | 1.095 |
| C6-H21 | 1.088 |
| C6-H22 | 1.092 |
| C7-H23 | 1.087 |
| C7-H24 | 1.090 |
| C8-H25 | 1.091 |

| angle | value (degrees) |
| --- | --- |
| C1-C2-C3 | 110.0 |
| C1-C2-C4 | 111.4 |
| C3-C2-C4 | 110.9 |
| C2-C4-C5 | 115.3 |
| C2-C4-C8 | 113.3 |
| C5-C4-C8 | 103.9 |
| C4-C5-C6 | 103.8 |
| C5-C6-C7 | 102.8 |
| C6-C7-C8 | 104.5 |
| C7-C8-C9 | 111.9 |
| C7-C8-C4 | 106.3 |
| C9-C8-C4 | 111.5 |
| C8-C9-N10 | 178.7 |

**CC(C)[C@H]1CCC[C@H]1C(C)(C)C**

| bond | length (Å) |
| --- | --- |
| C1-C2 | 1.526 |
| C2-C3 | 1.528 |
| C2-C4 | 1.539 |
| C4-C5 | 1.539 |
| C5-C6 | 1.543 |
| C6-C7 | 1.542 |
| C7-C8 | 1.536 |
| C8-C9 | 1.543 |
| C9-C10 | 1.529 |
| C9-C11 | 1.531 |
| C9-C12 | 1.532 |
| C8-C4 | 1.550 |
| C1-H13 | 1.091 |
| C1-H14 | 1.091 |
| C1-H15 | 1.088 |
| C2-H16 | 1.091 |
| C3-H17 | 1.091 |
| C3-H18 | 1.090 |
| C3-H19 | 1.090 |
| C4-H20 | 1.093 |
| C5-H21 | 1.089 |
| C5-H22 | 1.091 |
| C6-H23 | 1.089 |
| C6-H24 | 1.089 |
| C7-H25 | 1.089 |
| C7-H26 | 1.089 |
| C8-H27 | 1.099 |
| C10-H28 | 1.092 |
| C10-H29 | 1.090 |
| C10-H30 | 1.091 |
| C11-H31 | 1.090 |
| C11-H32 | 1.092 |
| C11-H33 | 1.087 |
| C12-H34 | 1.090 |
| C12-H35 | 1.091 |
| C12-H36 | 1.091 |

| angle | value (degrees) |
| --- | --- |
| C1-C2-C3 | 109.3 |
| C1-C2-C4 | 115.4 |
| C3-C2-C4 | 109.8 |
| C2-C4-C5 | 113.5 |
| C2-C4-C8 | 119.6 |
| C5-C4-C8 | 101.0 |
| C4-C5-C6 | 106.6 |
| C5-C6-C7 | 106.2 |
| C6-C7-C8 | 105.2 |
| C7-C8-C9 | 116.6 |
| C7-C8-C4 | 105.3 |
| C9-C8-C4 | 120.7 |
| C8-C9-C10 | 109.4 |
| C8-C9-C11 | 114.7 |

**CC(C)[C@@H]1CCC[C@@H]1C(C)C**

| bond | length (Å) |
| --- | --- |
| C1-C2 | 1.525 |
| C2-C3 | 1.526 |
| C2-C4 | 1.527 |
| C4-C5 | 1.537 |
| C5-C6 | 1.542 |
| C6-C7 | 1.542 |
| C7-C8 | 1.537 |
| C8-C9 | 1.539 |
| C9-C10 | 1.527 |
| C9-C11 | 1.526 |
| C8-C4 | 1.546 |
| C1-H12 | 1.090 |
| C1-H13 | 1.089 |
| C1-H14 | 1.092 |
| C2-H15 | 1.095 |
| C3-H16 | 1.090 |
| C3-H17 | 1.092 |
| C3-H18 | 1.089 |
| C4-H19 | 1.098 |
| C5-H20 | 1.089 |
| C5-H21 | 1.091 |
| C6-H22 | 1.089 |
| C6-H23 | 1.089 |
| C7-H24 | 1.090 |
| C7-H25 | 1.091 |
| C8-H26 | 1.093 |
| C9-H27 | 1.093 |
| C10-H28 | 1.091 |
| C10-H29 | 1.090 |
| C10-H30 | 1.090 |
| C11-H31 | 1.088 |
| C11-H32 | 1.091 |
| C11-H33 | 1.090 |

| angle | value (degrees) |
| --- | --- |
| C1-C2-C3 | 109.6 |
| C1-C2-C4 | 111.2 |
| C3-C2-C4 | 111.0 |
| C2-C4-C5 | 114.8 |
| C2-C4-C8 | 116.7 |
| C5-C4-C8 | 105.3 |
| C4-C5-C6 | 106.0 |
| C5-C6-C7 | 106.2 |
| C6-C7-C8 | 106.5 |
| C7-C8-C9 | 114.1 |
| C7-C8-C4 | 102.2 |
| C9-C8-C4 | 116.8 |
| C8-C9-C10 | 109.9 |
| C8-C9-C11 | 115.4 |

**CC(C)[C@H]1CCC[C@H]1C(F)(F)F**

| bond | length (Å) |
| --- | --- |
| C1-C2 | 1.525 |
| C2-C3 | 1.526 |
| C2-C4 | 1.528 |
| C4-C5 | 1.538 |
| C5-C6 | 1.543 |
| C6-C7 | 1.540 |
| C7-C8 | 1.534 |
| C8-C9 | 1.512 |
| C9-F10 | 1.342 |
| C9-F11 | 1.341 |
| C9-F12 | 1.342 |
| C8-C4 | 1.543 |
| C1-H13 | 1.088 |
| C1-H14 | 1.092 |
| C1-H15 | 1.090 |
| C2-H16 | 1.093 |
| C3-H17 | 1.093 |
| C3-H18 | 1.089 |
| C3-H19 | 1.090 |
| C4-H20 | 1.098 |
| C5-H21 | 1.088 |
| C5-H22 | 1.090 |
| C6-H23 | 1.088 |
| C6-H24 | 1.088 |
| C7-H25 | 1.090 |
| C7-H26 | 1.088 |
| C8-H27 | 1.090 |

| angle | value (degrees) |
| --- | --- |
| C1-C2-C3 | 109.4 |
| C1-C2-C4 | 111.4 |
| C3-C2-C4 | 110.2 |
| C2-C4-C5 | 115.2 |
| C2-C4-C8 | 118.6 |
| C5-C4-C8 | 104.2 |
| C4-C5-C6 | 106.1 |
| C5-C6-C7 | 105.9 |
| C6-C7-C8 | 105.6 |
| C7-C8-C9 | 110.9 |
| C7-C8-C4 | 102.2 |
| C9-C8-C4 | 115.6 |
| C8-C9-F10 | 113.2 |
| C8-C9-F11 | 112.7 |

**CC(C)[C@H]1CCC[C@H]1CN**

| bond | length (Å) |
| --- | --- |
| C1-C2 | 1.526 |
| C2-C3 | 1.525 |
| C2-C4 | 1.527 |
| C4-C5 | 1.540 |
| C5-C6 | 1.545 |
| C6-C7 | 1.539 |
| C7-C8 | 1.530 |
| C8-C9 | 1.525 |
| C9-N10 | 1.464 |
| C8-C4 | 1.539 |
| C1-H11 | 1.090 |
| C1-H12 | 1.089 |
| C1-H13 | 1.092 |
| C2-H14 | 1.095 |
| C3-H15 | 1.092 |
| C3-H16 | 1.090 |
| C3-H17 | 1.090 |
| C4-H18 | 1.098 |
| C5-H19 | 1.089 |
| C5-H20 | 1.092 |
| C6-H21 | 1.089 |
| C6-H22 | 1.090 |
| C7-H23 | 1.088 |
| C7-H24 | 1.091 |
| C8-H25 | 1.094 |
| C9-H26 | 1.092 |
| C9-H27 | 1.095 |
| N10-H28 | 1.012 |
| N10-H29 | 1.011 |

| angle | value (degrees) |
| --- | --- |
| C1-C2-C3 | 109.9 |
| C1-C2-C4 | 110.6 |
| C3-C2-C4 | 111.5 |
| C2-C4-C5 | 114.4 |
| C2-C4-C8 | 117.3 |
| C5-C4-C8 | 103.5 |
| C4-C5-C6 | 105.9 |
| C5-C6-C7 | 105.6 |
| C6-C7-C8 | 104.5 |
| C7-C8-C9 | 111.6 |
| C7-C8-C4 | 101.8 |
| C9-C8-C4 | 113.1 |
| C8-C9-N10 | 110.3 |